Calculated reaction energies (isolated molecules, 298.15 K, ±0.7 kcal/mol):

reaction: type; reaction enthalpy (kcal/mol); Gibbs energy of reaction (kcal/mol)
CC(C)CN + CS(=O)(=O)CNC(=O)O = CC(C)CNC(=O)NCS(C)(=O)=O + O: reverse of the hydrolysis of the C(=O)-N bond; -6.2; -4.2
CNC(=O)NCC(C)C + Cc1ccccc1 = CC(C)CNC(=O)NCc1ccccc1 + C: reverse of the exchange of groups with methane; -4.9; -0.8
CCCNC(=O)NCCl + Cl = CCCNC(=O)NC + ClCl: reverse of the chlorination of a saturated carbon; 31.2; 29.8
CCC + CCNC(=O)NC = CCCNC(=O)NCC + C: reverse of the exchange of groups with methane; -4.9; -3.0
CCCN + COC(=O)CNC(=O)O = CCCNC(=O)NCC(=O)OC + O: reverse of the hydrolysis of the C(=O)-N bond; -4.4; -2.5
CCC(Cl)NC(=O)NCC(C)C + Cl = CCCNC(=O)NCC(C)C + ClCl: reverse of the chlorination of a saturated carbon; 30.9; 30.1
CCCNC(=O)O + NCCN = CCCNC(=O)NCCN + O: reverse of the hydrolysis of the C(=O)-N bond; -3.9; -2.3
CCCNC(=O)NCCc1ccc([N+](=O)[O-])cc1 + O = CCCNC(=O)NCCc1ccccc1 + O[N+](=O)[O-]: reverse of the nitration of the aromatic ring with nitric acid; 30.9; 29.2